**Deprotonation enthalpies (computed, isolated molecules, 298.15 K, ±0.5 kcal/mol)**

**COCC(O)(O)Cc1ccco1**

ion formed	atom	deprotonation enthalpy (kcal/mol)
COCC([O-])(O)Cc1ccco1	O	358.6

**COCCC(O)O**

ion formed	atom	deprotonation enthalpy (kcal/mol)
COCCC([O-])O	O	364.2

**COc1ccc(C(C)(O)O)cc1**

ion formed	atom	deprotonation enthalpy (kcal/mol)
COc1ccc(C(C)([O-])O)cc1	O	358.9

**COc1ccc(C(O)(O)CO)cc1**

ion formed	atom	deprotonation enthalpy (kcal/mol)
COc1ccc(C([O-])(O)CO)cc1	O	350.9
COc1ccc(C(O)(O)C[O-])cc1	O	355.2

**COc1ccc(C(O)(O)CP(C)C)cc1**

ion formed	atom	deprotonation enthalpy (kcal/mol)
COc1ccc(C([O-])(O)CP(C)C)cc1	O	355.2

**COc1ccc(CC(O)(O)SC)cc1**

ion formed	atom	deprotonation enthalpy (kcal/mol)
COc1ccc(CC([O-])(O)SC)cc1	O	343.7

**CP(C)C(C)(O)O**

ion formed	atom	deprotonation enthalpy (kcal/mol)
CP(C)C(C)([O-])O	O	355.4

**CP(C)C(O)(O)CO**

ion formed	atom	deprotonation enthalpy (kcal/mol)
CP(C)C([O-])(O)CO	O	346.3

**CP(C)C(O)(O)C[N+](=O)[O-]**

ion formed	atom	deprotonation enthalpy (kcal/mol)
CP(C)C(O)(O)[CH-][N+](=O)[O-]	C	339.1
CP(C)C([O-])(O)C[N+](=O)[O-]	O	343.0

**CP(C)C(O)(O)Cc1ccc(N)cc1**

ion formed	atom	deprotonation enthalpy (kcal/mol)
CP(C)C([O-])(O)Cc1ccc(N)cc1	O	352.0
CP(C)C(O)(O)Cc1ccc([NH-])cc1	N	361.2